## Conformers, calculated (gas phase, atoms numbered as in the SMILES, hydrogens last, machine-learned potential, ±0.1 kcal/mol)

### O=C(O)C/C=C/C=C\Cl

conformer	shape	relative energy (kcal/mol)
1	O1-C2-O3-H10 1°; O1-C2-C4-C5 13°; C2-C4-C5-C6 129°; C5-C6-C7-C8 -180°	0.00
2	O1-C2-O3-H10 -1°; O1-C2-C4-C5 -30°; C2-C4-C5-C6 -4°; C5-C6-C7-C8 179°	2.00
3	O1-C2-O3-H10 177°; O1-C2-C4-C5 -146°; C2-C4-C5-C6 -108°; C5-C6-C7-C8 179°	3.84
4	O1-C2-O3-H10 0°; O1-C2-C4-C5 6°; C2-C4-C5-C6 128°; C5-C6-C7-C8 -29°	3.90

### O=C(O)C/C=C\C=C/Cl

conformer	shape	relative energy (kcal/mol)
1	O1-C2-O3-H10 0°; O1-C2-C4-C5 -8°; C2-C4-C5-C6 -150°; C5-C6-C7-C8 -179°	0.00
2	O1-C2-O3-H10 1°; O1-C2-C4-C5 -101°; C2-C4-C5-C6 82°; C5-C6-C7-C8 178°	0.06
3	O1-C2-O3-H10 0°; O1-C2-C4-C5 -9°; C2-C4-C5-C6 -141°; C5-C6-C7-C8 -55°	2.32
4	O1-C2-O3-H10 0°; O1-C2-C4-C5 13°; C2-C4-C5-C6 122°; C5-C6-C7-C8 -57°	2.64
5	O1-C2-O3-H10 0°; O1-C2-C4-C5 156°; C2-C4-C5-C6 -119°; C5-C6-C7-C8 57°	3.47

### O=C(O)C/C=C\C=C\Cl

conformer	shape	relative energy (kcal/mol)
1	O1-C2-O3-H10 0°; O1-C2-C4-C5 6°; C2-C4-C5-C6 149°; C5-C6-C7-C8 179°	0.00
2	O1-C2-O3-H10 1°; O1-C2-C4-C5 -109°; C2-C4-C5-C6 100°; C5-C6-C7-C8 178°	0.43
3	O1-C2-O3-H10 -1°; O1-C2-C4-C5 70°; C2-C4-C5-C6 118°; C5-C6-C7-C8 179°	0.58
4	O1-C2-O3-H10 1°; O1-C2-C4-C5 -97°; C2-C4-C5-C6 101°; C5-C6-C7-C8 -41°	1.51

### O=C(O)C/C=C/C=C/Oc1ccccc1

conformer	shape	relative energy (kcal/mol)
1	O1-C2-O3-H16 0°; O1-C2-C4-C5 -11°; C2-C4-C5-C6 -130°; C5-C6-C7-C8 179°; C7-C8-O9-C10 -152°	0.00
2	O1-C2-O3-H16 -1°; O1-C2-C4-C5 -14°; C2-C4-C5-C6 -129°; C5-C6-C7-C8 180°; C7-C8-O9-C10 153°	0.03
3	O1-C2-O3-H16 -1°; O1-C2-C4-C5 118°; C2-C4-C5-C6 -115°; C5-C6-C7-C8 -179°; C7-C8-O9-C10 154°	0.24
4	O1-C2-O3-H16 -1°; O1-C2-C4-C5 -13°; C2-C4-C5-C6 -128°; C5-C6-C7-C8 -179°; C7-C8-O9-C10 -2°	0.52